**Conformers (calculated, isolated molecules, atoms numbered as in the SMILES, hydrogens last, ±0.4 kJ/mol)**

C[Si](C)(C)[C@@]12CCNC[C@H]1CO[C@H](C(F)(F)F)O2

conformer: shape | ΔE (kJ/mol)
1: C1-Si2-C5-C6 -34°; O12-C13-C14-F15 58°; Si2 on C5 axial; O18 on C5 equatorial; C11 on C10 equatorial; Si2 on C5 axial; C6 on C5 equatorial; C9 on C10 equatorial; C14 on C13 equatorial | 0.00
2: C1-Si2-C5-C6 31°; O12-C13-C14-F15 -61°; Si2 on C5 axial; O18 on C5 equatorial; C11 on C10 equatorial; Si2 on C5 axial; C6 on C5 equatorial; C9 on C10 equatorial; C14 on C13 equatorial | 4.41
3: C1-Si2-C5-C6 -35°; O12-C13-C14-F15 -61° | 11.57
4: C1-Si2-C5-C6 72°; O12-C13-C14-F15 55° | 32.24

C[Si](C)(C)[C@@]12CCNC[C@@H]1O[C@H](/C=C/c1ccccc1)NC2

1: C1-Si2-C5-C6 79°; O11-C12-C13-C14 124°; C13-C14-C15-C16 -175°; Si2 on C5 axial; C22 on C5 equatorial; O11 on C10 axial; Si2 on C5 equatorial; C6 on C5 axial; C9 on C10 equatorial; C13 on C12 equatorial | 0.00
2: C1-Si2-C5-C6 41°; O11-C12-C13-C14 123°; C13-C14-C15-C16 -12°; Si2 on C5 axial; C22 on C5 equatorial; O11 on C10 axial; Si2 on C5 equatorial; C6 on C5 axial; C9 on C10 equatorial; C13 on C12 equatorial | 4.04
3: C1-Si2-C5-C6 -70°; O11-C12-C13-C14 6°; C13-C14-C15-C16 166°; Si2 on C5 axial; C22 on C5 equatorial; O11 on C10 axial; Si2 on C5 equatorial; C6 on C5 axial; C9 on C10 equatorial; C13 on C12 equatorial | 8.65
4: C1-Si2-C5-C6 165°; O11-C12-C13-C14 -139°; C13-C14-C15-C16 14° | 11.53
5: C1-Si2-C5-C6 164°; O11-C12-C13-C14 -5°; C13-C14-C15-C16 -13° | 12.03

C[Si](C)(C)[C@@]12CCNC[C@@H]1O[C@H](/C=C\c1ccccc1)NC2

1: C1-Si2-C5-C6 -42°; O11-C12-C13-C14 144°; C13-C14-C15-C16 35°; Si2 on C5 axial; C22 on C5 equatorial; O11 on C10 axial; Si2 on C5 equatorial; C6 on C5 axial; C9 on C10 equatorial; C13 on C12 equatorial | 0.00
2: C1-Si2-C5-C6 -162°; O11-C12-C13-C14 91°; C13-C14-C15-C16 145°; Si2 on C5 axial; C22 on C5 equatorial; O11 on C10 axial; Si2 on C5 equatorial; C6 on C5 axial; C9 on C10 equatorial; C13 on C12 equatorial | 1.54
3: C1-Si2-C5-C6 -162°; O11-C12-C13-C14 94°; C13-C14-C15-C16 142°; Si2 on C5 axial; C22 on C5 equatorial; O11 on C10 axial; Si2 on C5 equatorial; C6 on C5 axial; C9 on C10 equatorial; C13 on C12 equatorial | 1.61
4: C1-Si2-C5-C6 -161°; O11-C12-C13-C14 -29°; C13-C14-C15-C16 105°; Si2 on C5 axial; C22 on C5 equatorial; O11 on C10 axial; Si2 on C5 equatorial; C6 on C5 axial; C9 on C10 equatorial; C13 on C12 equatorial | 7.13
5: C1-Si2-C5-C6 75°; O11-C12-C13-C14 91°; C13-C14-C15-C16 -36°; Si2 on C5 axial; C22 on C5 equatorial; O11 on C10 axial; Si2 on C5 equatorial; C6 on C5 axial; C9 on C10 equatorial; C13 on C12 equatorial | 13.81

C[Si](C)(C)[C@@]12CCO[C@@H](N)[C@@H](C#Cc3cncnn3)[C@H]1NCN2

1: C1-Si2-C5-C6 56°; O8-C9-N10-H38 -57° | 0.00
2: C1-Si2-C5-C6 71°; O8-C9-N10-H38 72° | 13.80
3: C1-Si2-C5-C6 -57°; O8-C9-N10-H38 61° | 14.40

C[Si](C)(C)[C@@]12CCO[C@H](N)[C@@H](C#Cc3cncnn3)[C@@H]1NCN2

1: C1-Si2-C5-C6 173°; O8-C9-N10-H38 -172° | 0.00
2: C1-Si2-C5-C6 -76°; O8-C9-N10-H38 -170° | 2.35
3: C1-Si2-C5-C6 161°; O8-C9-N10-H38 51° | 5.45
4: C1-Si2-C5-C6 -69°; O8-C9-N10-H38 53° | 5.84
5: C1-Si2-C5-C6 164°; O8-C9-N10-H38 53° | 13.21

C[Si](C)(C)[C@@]12NC[C@@H](OCc3ccncn3)C[C@@H]1CCO2

1: C1-Si2-C5-N6 -69°; C7-C8-O9-C10 -79°; C8-O9-C10-C11 179°; O9-C10-C11-C12 -1° | 0.00
2: C1-Si2-C5-N6 52°; C7-C8-O9-C10 -172°; C8-O9-C10-C11 178°; O9-C10-C11-C12 2° | 0.62
3: C1-Si2-C5-N6 51°; C7-C8-O9-C10 -178°; C8-O9-C10-C11 69°; O9-C10-C11-C12 30° | 3.97
4: C1-Si2-C5-N6 51°; C7-C8-O9-C10 56°; C8-O9-C10-C11 -177°; O9-C10-C11-C12 0° | 4.45
5: C1-Si2-C5-N6 171°; C7-C8-O9-C10 -81°; C8-O9-C10-C11 176°; O9-C10-C11-C12 0° | 12.88